## Computed geometry (gas phase, Å, at the energy minimum)

19
C6H8FNO2S
H 2.025 -1.666 1.856
F -0.959 -0.034 -2.574
O -0.698 3.012 -0.930
C -1.832 0.275 -1.540
O 2.460 -0.137 0.004
H -1.731 0.886 0.486
C 1.035 -2.066 2.048
C -0.244 1.947 -0.601
H 1.821 2.338 -0.576
S -0.221 -0.794 1.830
H 0.001 -1.261 -0.524
C 1.359 0.340 -0.103
C -1.029 0.672 -0.323
H 0.958 -2.386 3.084
N 1.092 1.659 -0.421
C 0.024 -0.362 0.091
H -2.463 1.100 -1.865
H 0.837 -2.913 1.395
H -2.434 -0.609 -1.337

Structure: CS[C@@H]1C(=O)NC(=O)[C@H]1CF

29
C12H13NO2S
O -0.613 3.379 -1.547
H 3.911 -2.210 2.258
H -2.709 -2.366 0.219
C 2.533 -2.185 0.611
C 2.500 0.569 0.929
H 2.500 1.646 1.046
H 1.411 1.759 -1.242
H -0.103 1.714 0.744
C -0.398 1.319 -0.234
C 0.864 0.860 -0.954
C -2.780 1.172 0.023
C 3.300 -1.598 1.610
O -3.869 0.891 0.455
H 2.546 -3.258 0.480
H 1.148 -1.857 -0.998
H -3.926 -1.321 -0.557
C 3.282 -0.215 1.767
C -3.019 -1.897 -0.712
H 3.883 0.251 2.534
C 1.723 -0.011 -0.076
C -1.528 0.310 0.020
H -3.191 -2.666 -1.462
H -3.140 3.045 -0.874
H -1.425 -0.244 0.951
C 1.749 -1.396 -0.226
S -1.694 -0.863 -1.360
H 0.604 0.337 -1.874
N -2.453 2.355 -0.617
C -1.107 2.482 -0.915

Structure: CS[C@@H]1C(=O)NC(=O)[C@@H]1Cc1ccccc1

16
C5H6ClNO2S
C 1.776 1.115 0.645
H -1.691 -2.002 -2.401
C -1.667 -1.351 -1.530
Cl 2.354 -1.507 1.164
S 0.037 -1.399 -0.943
C -0.484 1.048 0.097
O -1.563 1.464 -0.240
H -2.341 -1.744 -0.773
H -0.910 -0.773 1.187
C -0.136 -0.365 0.540
H 0.753 2.715 -0.268
H 1.034 0.026 2.303
C 1.210 -0.174 1.246
O 2.907 1.509 0.671
N 0.688 1.784 0.113
H -1.967 -0.347 -1.811

Structure: CS[C@@H]1C(=O)NC(=O)[C@@H]1Cl

16
C5H6FNO2S
O 3.234 0.811 -0.046
C 0.121 -0.164 1.140
H -3.203 1.228 -0.897
F 1.573 -0.272 -2.109
C -0.033 -0.598 -0.309
H -0.557 -1.549 -0.378
H 1.825 -1.646 -0.684
O -0.696 -0.249 2.019
H 1.678 0.881 2.102
H -2.935 -0.480 -0.505
C 1.412 -0.643 -0.808
C -2.544 0.528 -0.388
N 1.384 0.390 1.273
S -0.948 0.685 -1.210
C 2.167 0.296 0.135
H -2.479 0.782 0.665

Structure: CS[C@@H]1C(=O)NC(=O)[C@@H]1F